## Calculated bonds broken and formed (gas phase, 298.15 K, bond dissociation enthalpies in kJ/mol, from a machine-learned potential, ±2 kJ/mol)

C#CCOC(=O)OC + BrBr -> C#CBr + COC(=O)OCBr
Broken: C-C in C#CCOC(=O)OC 507, Br-Br in BrBr 192
Formed: C-Br in C#CBr 399, C-Br in COC(=O)OCBr 286
ΔH = 699 - 685 = 14 kJ/mol

COC(=O)NCSC + [H][H] -> COC=O + CSCN
Broken: C-N in COC(=O)NCSC 426, H-H in [H][H] 435
Formed: C-H in COC=O 416, N-H in CSCN 421
ΔH = 861 - 837 = 24 kJ/mol

NCCC=NCC(=O)O + Cl -> O=C(O)CN=CCCl + CN
Broken: C-C in NCCC=NCC(=O)O 300, Cl-H in Cl 431
Formed: C-Cl in O=C(O)CN=CCCl 296, C-H in CN 388
ΔH = 731 - 684 = 47 kJ/mol